Calculated geometry of C=C(Cl)N1CC[C@@H]2[C@H](COc3ncc[nH]3)CCSC[C@@]21C(C)(C)C, C18H28ClN3OS (isolated molecules, Å, at the energy minimum):

52
C18H28ClN3OS
C 0.325 4.105 1.856
C 0.944 2.942 2.068
Cl 1.656 2.708 3.696
N 1.135 1.914 1.187
C 2.478 1.416 0.948
C 2.334 0.810 -0.434
C 0.953 0.150 -0.372
C 0.360 -0.271 -1.732
C 1.065 -1.543 -2.207
O 0.969 -2.634 -1.278
C -0.193 -3.294 -1.321
N -1.225 -3.062 -2.083
C -2.152 -4.025 -1.705
C -1.654 -4.816 -0.717
N -0.378 -4.332 -0.472
C 0.467 0.721 -2.896
C -0.501 1.889 -2.852
S -0.298 2.985 -1.436
C -0.939 1.914 -0.131
C 0.093 1.044 0.591
C -0.638 0.154 1.673
C -1.568 0.982 2.568
C 0.374 -0.538 2.593
C -1.491 -0.935 1.012
H 0.170 4.801 2.664
H -0.019 4.359 0.865
H 2.785 0.671 1.690
H 3.187 2.243 0.981
H 3.124 0.094 -0.661
H 2.356 1.612 -1.169
H 1.097 -0.789 0.161
H -0.694 -0.531 -1.604
H 0.650 -1.866 -3.160
H 2.135 -1.372 -2.315
H -3.118 -4.079 -2.174
H -2.062 -5.650 -0.179
H 0.294 -4.673 0.188
H 0.262 0.170 -3.819
H 1.488 1.097 -2.981
H -0.361 2.523 -3.727
H -1.533 1.533 -2.868
H -1.733 1.305 -0.562
H -1.404 2.582 0.589
H -1.050 1.805 3.057
H -2.418 1.384 2.018
H -1.967 0.334 3.350
H 0.969 0.184 3.148
H -0.170 -1.148 3.315
H 1.048 -1.203 2.053
H -0.889 -1.645 0.449
H -2.249 -0.528 0.344
H -2.012 -1.495 1.790

Rotational constants (GHz): 0.340, 0.151, 0.129